**Bond lengths and angles (calculated, gas phase, atoms numbered as in the SMILES, hydrogens last)**

CC[SiH2]CC1CC1:

bond	length (Å)
C1-C2	1.531
C2-Si3	1.871
Si3-C4	1.876
C4-C5	1.511
C5-C6	1.502
C6-C7	1.506
C7-C5	1.503

angle	value (degrees)
C1-C2-Si3	113.3
C2-Si3-C4	111.8
Si3-C4-C5	112.5
C4-C5-C6	120.4
C4-C5-C7	119.7
C6-C5-C7	60.2
C5-C6-C7	60.0
C6-C7-C5	59.9

CC[SiH2]COC(F)(F)F:

bond	length (Å)
C1-C2	1.531
C2-Si3	1.863
Si3-C4	1.888
C4-O5	1.447
O5-C6	1.337
C6-F7	1.339
C6-F8	1.321
C6-F9	1.338

angle	value (degrees)
C1-C2-Si3	113.2
C2-Si3-C4	109.6
Si3-C4-O5	107.1
C4-O5-C6	114.9
O5-C6-F7	112.6
O5-C6-F8	108.4
O5-C6-F9	112.7
F7-C6-F8	108.2
F7-C6-F9	106.5
F8-C6-F9	108.3

CC[SiH2]COc1ccccc1:

bond	length (Å)
C1-C2	1.531
C2-Si3	1.865
Si3-C4	1.885
C4-O5	1.426
O5-C6	1.363
C6:C7	1.391
C7:C8	1.395
C8:C9	1.386
C9:C10	1.395
C10:C11	1.384
C11:C6	1.396

angle	value (degrees)
C1-C2-Si3	113.2
C2-Si3-C4	110.0
Si3-C4-O5	106.8
C4-O5-C6	117.6
O5-C6-C7	124.3
O5-C6-C11	115.6
C7-C6-C11	120.1
C6-C7-C8	119.3
C7-C8-C9	121.0
C8-C9-C10	119.2
C9-C10-C11	120.5
C10-C11-C6	119.9

CC[SiH2]C[SiH3]:

bond	length (Å)
C1-C2	1.531
C2-Si3	1.870
Si3-C4	1.870
C4-Si5	1.864

angle	value (degrees)
C1-C2-Si3	113.2
C2-Si3-C4	111.0
Si3-C4-Si5	115.1

CC[SiH2]N:

bond	length (Å)
C1-C2	1.532
C2-Si3	1.862
Si3-N4	1.720

angle	value (degrees)
C1-C2-Si3	112.5
C2-Si3-N4	109.2

CC[SiH2]c1ccc(N)cc1:

bond	length (Å)
C1-C2	1.531
C2-Si3	1.871
Si3-C4	1.858
C4:C5	1.400
C5:C6	1.388
C6:C7	1.396
C7-N8	1.394
C7:C9	1.397
C9:C10	1.387
C10:C4	1.401

angle	value (degrees)
C1-C2-Si3	112.7
C2-Si3-C4	111.6
Si3-C4-C5	121.6
Si3-C4-C10	121.4
C5-C4-C10	116.9
C4-C5-C6	121.8
C5-C6-C7	120.3
C6-C7-N8	120.7
C6-C7-C9	118.7
N8-C7-C9	120.5
C7-C9-C10	120.3
C9-C10-C4	121.8